Isomers of C9H11FO, calculated (gas phase, 298.15 K, ±0.2 kcal/mol)

isomer	relative enthalpy (kcal/mol)
C#CC/C=C/O[C@H](C=C)CF	0.0
C#CC/C=C\O[C@H](C=C)CF	0.5